## Isomers (calculated, isolated molecules, 298.15 K)

### C8H7F2NS (±2 kJ/mol)

{"isomer": "FC(F)c1nccc2c1SCC2", "delta_h_relative_to_the_lowest_isomer_listed_kj_per_mol": 0.0}
{"isomer": "C#Cn1cccc1SCC(F)F", "delta_h_relative_to_the_lowest_isomer_listed_kj_per_mol": 243.6}
{"isomer": "N#C[C@@H](Cc1cccs1)C(F)F", "delta_h_relative_to_the_lowest_isomer_listed_kj_per_mol": 46.1}

### C7H13BO4S (±1 kJ/mol)

{"isomer": "C=C[C@@H](OC/C=C\\[S@@](C)=O)B(O)O", "delta_h_relative_to_the_lowest_isomer_listed_kj_per_mol": 0.0}
{"isomer": "C=C[C@@H](OC/C=C/[S@](C)=O)B(O)O", "delta_h_relative_to_the_lowest_isomer_listed_kj_per_mol": 6.6}
{"isomer": "C=C[C@@H](OC/C=C/[S@@](C)=O)B(O)O", "delta_h_relative_to_the_lowest_isomer_listed_kj_per_mol": 2.6}
{"isomer": "C=C[C@@H](OC/C=C\\[S@](C)=O)B(O)O", "delta_h_relative_to_the_lowest_isomer_listed_kj_per_mol": 7.2}

### C7H11F3 (±0.8 kJ/mol)

{"isomer": "C[C@@H]1CCC[C@H]1C(F)(F)F", "delta_h_relative_to_the_lowest_isomer_listed_kj_per_mol": 0.0}
{"isomer": "C[C@@H]1CCC[C@@H]1C(F)(F)F", "delta_h_relative_to_the_lowest_isomer_listed_kj_per_mol": 6.3}

### C13H21F3N2OS (±4 kJ/mol)

{"isomer": "C=C[C@@H](/C(=N\\O)C(F)(F)F)C(C)(C)[C@H]1NCCCCS1", "delta_h_relative_to_the_lowest_isomer_listed_kj_per_mol": 315.6}
{"isomer": "CC(=O)N[C@@H]1C[C@H]2[C@H](C(F)(F)F)CCCSC[C@@]2(C)N1", "delta_h_relative_to_the_lowest_isomer_listed_kj_per_mol": 0.0}
{"isomer": "OCC[C@@H]1CC[C@]23CNCN[C@@]2(C(F)(F)F)SC[C@H]3C1", "delta_h_relative_to_the_lowest_isomer_listed_kj_per_mol": 83.8}

### C12H14O3 (±1 kJ/mol)

{"isomer": "COc1ccc([C@@H]2O[C@@H]2CC(C)=O)cc1", "delta_h_relative_to_the_lowest_isomer_listed_kj_per_mol": 0.0}
{"isomer": "COc1ccc([C@@H]2O[C@H]2CC(C)=O)cc1", "delta_h_relative_to_the_lowest_isomer_listed_kj_per_mol": 1.3}

### C8H8N2O2 (±2 kJ/mol)

{"isomer": "C#C[C@@H](CO)Oc1ccnnc1", "delta_h_relative_to_the_lowest_isomer_listed_kj_per_mol": 305.8}
{"isomer": "Nc1cnc2occc2c1CO", "delta_h_relative_to_the_lowest_isomer_listed_kj_per_mol": 0.0}